Reaction enthalpies from bond strengths (calculated, isolated molecules, 298.15 K, bond dissociation enthalpies in kJ/mol, ±2 kJ/mol)

C#CCOC(=O)C(N)Br + hydrogen, [H][H] → C#CCOC(=O)CN + hydrogen bromide, Br: ΔH -45 kJ/mol
  broken: C-Br in C#CCOC(=O)C(N)Br 223, H-H in hydrogen, [H][H] 435
  formed: C-H in C#CCOC(=O)CN 338, Br-H in hydrogen bromide, Br 365

C#CCOC(=O)C(N)C(F)(F)F + hydrogen, [H][H] → NC(C=O)C(F)(F)F + hydroxymethylacetylene, C#CCO: ΔH 30 kJ/mol
  broken: C-O in C#CCOC(=O)C(N)C(F)(F)F 420, H-H in hydrogen, [H][H] 435
  formed: C-H in NC(C=O)C(F)(F)F 380, O-H in hydroxymethylacetylene, C#CCO 445

C#CCOC(=O)C(N)C1CC1 + chlorine, ClCl → chlorocyclopropane, ClC1CC1 + C#CCOC(=O)C(N)Cl: ΔH -87 kJ/mol
  broken: C-C in C#CCOC(=O)C(N)C1CC1 333, Cl-Cl in chlorine, ClCl 242
  formed: C-Cl in chlorocyclopropane, ClC1CC1 384, C-Cl in C#CCOC(=O)C(N)Cl 278